Conformers, computed (gas phase, atoms numbered as in the SMILES, hydrogens last, ±0.004 eV):

**COC(=O)NCc1cnncn1**

conformer: shape | ΔE (eV)
- 1: C1-O2-C3-O4 0°; O2-C3-N5-C6 -169°; C3-N5-C6-C7 75°; N5-C6-C7-C8 -95° | 0.000
- 2: C1-O2-C3-O4 -1°; O2-C3-N5-C6 171°; C3-N5-C6-C7 -79°; N5-C6-C7-C8 88° | 0.000
- 3: C1-O2-C3-O4 0°; O2-C3-N5-C6 -179°; C3-N5-C6-C7 180°; N5-C6-C7-C8 179° | 0.004
- 4: C1-O2-C3-O4 0°; O2-C3-N5-C6 179°; C3-N5-C6-C7 92°; N5-C6-C7-C8 -39° | 0.014

**C=C[C@@H](S/C=C/C#N)C(C)=O**

- 1: C1-C2-C3-S4 111°; C2-C3-S4-C5 63°; C3-S4-C5-C6 -165°; C2-C3-C9-C10 151° | 0.000
- 2: C1-C2-C3-S4 122°; C2-C3-S4-C5 -176°; C3-S4-C5-C6 178°; C2-C3-C9-C10 -39° | 0.017
- 3: C1-C2-C3-S4 -120°; C2-C3-S4-C5 62°; C3-S4-C5-C6 -177°; C2-C3-C9-C10 140° | 0.026
- 4: C1-C2-C3-S4 -119°; C2-C3-S4-C5 63°; C3-S4-C5-C6 165°; C2-C3-C9-C10 139° | 0.027
- 5: C1-C2-C3-S4 113°; C2-C3-S4-C5 -69°; C3-S4-C5-C6 -161°; C2-C3-C9-C10 145° | 0.042